Distorted molecules, calculated positions (Å) and forces (eV/Å, ±0.009). Atoms in the order of the SMILES, hydrogens last

CC(=O)NCOC(=O)OC[C@@H]1CO1:

Energy above the relaxed shape: 5.711 eV

24
positions, forces
C -1.476 -1.578 -3.849 1.639 -2.033 2.763
C -1.871 -0.478 -2.746 -3.788 -6.489 -5.226
O -3.015 -0.357 -2.454 -2.518 1.092 0.404
N -0.889 0.013 -2.198 2.494 6.250 4.976
C -0.916 1.060 -1.252 -7.858 -5.304 2.712
O -0.870 0.492 0.182 -0.596 1.894 -2.705
C 0.350 0.052 0.469 -9.539 -0.188 7.127
O 1.224 -0.020 -0.185 9.946 -0.293 -7.489
O 0.203 -0.464 1.703 -0.015 0.319 2.030
C 1.394 -0.685 2.468 3.484 8.398 -9.545
C 1.928 0.577 3.218 0.404 -5.638 -5.202
C 1.022 1.440 3.638 -4.793 6.481 4.615
O 1.821 1.821 2.469 -0.810 -0.949 1.061
H -2.087 -2.472 -3.736 -0.438 0.167 0.749
H -0.425 -2.086 -3.867 -1.360 1.601 0.396
H -1.700 -1.359 -4.814 -0.486 1.601 -2.805
H -0.051 -0.270 -2.378 5.892 -2.303 -1.791
H -1.972 1.462 -1.354 1.167 -0.462 0.686
H -0.341 1.807 -1.364 5.100 4.724 -0.754
H 2.192 -0.984 1.417 -1.407 1.059 3.404
H 1.326 -1.521 2.825 -0.900 -8.633 5.143
H 2.874 0.359 3.517 2.428 -0.085 1.779
H -0.136 1.411 3.512 2.353 -0.509 -0.194
H 1.263 2.008 4.640 -0.400 -0.700 -2.135

C[S@@](=O)[C@@](N)(C#N)Cc1ccc(C#N)cc1:

Energy above the relaxed shape: 0.394 eV

27
positions, forces
C -1.495 -3.071 0.473 -0.863 -0.479 -0.641
S -0.331 -1.797 0.839 0.018 0.214 -0.475
O 0.860 -2.471 1.401 0.344 -0.111 0.100
C 0.227 -1.492 -0.993 -1.017 1.936 1.309
N 0.828 -2.593 -1.556 0.293 -2.102 -0.830
C -0.958 -1.044 -1.711 -1.686 0.482 -1.165
N -1.933 -0.710 -2.278 1.652 -0.549 1.032
C 1.265 -0.358 -0.854 -0.612 0.797 -1.168
C 0.831 0.922 -0.210 -1.578 1.495 0.414
C 1.043 1.181 1.164 0.814 -0.901 -0.309
C 0.590 2.312 1.813 -0.572 0.329 -1.797
C -0.141 3.261 1.036 0.235 -0.872 0.814
C -0.647 4.403 1.691 -0.523 3.056 1.387
N -0.948 5.416 2.220 0.407 -2.126 -1.019
C -0.418 3.066 -0.312 1.321 -2.040 0.563
C 0.064 1.895 -0.915 0.373 -0.693 -0.546
H -1.040 -3.923 -0.053 0.048 0.382 0.165
H -2.343 -2.668 -0.116 0.475 -0.121 0.337
H -1.863 -3.423 1.425 -0.116 -0.083 0.248
H 0.192 -3.357 -1.810 0.136 0.664 0.021
H 1.453 -2.988 -0.872 0.558 -0.103 0.240
H 2.089 -0.738 -0.326 1.103 -0.744 0.736
H 1.595 -0.158 -1.876 0.058 -0.005 0.058
H 1.641 0.453 1.718 -0.263 0.169 -0.039
H 0.795 2.453 2.851 -0.042 0.255 0.390
H -0.977 3.741 -0.878 -0.734 1.013 -0.574
H -0.161 1.720 -1.985 0.168 0.139 0.748